# Calculated conformers (isolated molecules, atoms numbered as in the SMILES, hydrogens last, ±0.004 eV)

## CC(C)(C)[C@H]1C[C@H](NN)CCN([C@H](O)[C@H]2CSc3ncsc3C2)C1

| conformer | shape | ΔE (eV) |
| --- | --- | --- |
| 1 | C1-C2-C5-C6 -174°; C6-C7-N8-N9 -180°; C7-N8-N9-H39 93°; C11-N12-C13-O14 59°; N12-C13-O14-H46 -64° | 0.000 |
| 2 | C1-C2-C5-C6 -52°; C6-C7-N8-N9 179°; C7-N8-N9-H39 -150°; C11-N12-C13-O14 63°; N12-C13-O14-H46 -68° | 0.004 |
| 3 | C1-C2-C5-C6 66°; C6-C7-N8-N9 71°; C7-N8-N9-H39 -154°; C11-N12-C13-O14 -152°; N12-C13-O14-H46 42° | 0.009 |
| 4 | C1-C2-C5-C6 46°; C6-C7-N8-N9 58°; C7-N8-N9-H39 154°; C11-N12-C13-O14 -148°; N12-C13-O14-H46 40° | 0.053 |
| 5 | C1-C2-C5-C6 -53°; C6-C7-N8-N9 72°; C7-N8-N9-H39 -154°; C11-N12-C13-O14 37°; N12-C13-O14-H46 61° | 0.098 |

## CC(C)(C)[C@H]1C[C@H](NN)CCN([C@H](O)[C@@H]2CSc3ncsc3C2)C1

| conformer | shape | ΔE (eV) |
| --- | --- | --- |
| 1 | C1-C2-C5-C6 68°; C6-C7-N8-N9 159°; C7-N8-N9-H39 -28°; C11-N12-C13-O14 -78°; N12-C13-O14-H46 66° | 0.000 |
| 2 | C1-C2-C5-C6 -74°; C6-C7-N8-N9 159°; C7-N8-N9-H39 -29°; C11-N12-C13-O14 60°; N12-C13-O14-H46 -67° | 0.089 |
| 3 | C1-C2-C5-C6 164°; C6-C7-N8-N9 160°; C7-N8-N9-H39 -28°; C11-N12-C13-O14 -148°; N12-C13-O14-H46 44° | 0.100 |
| 4 | C1-C2-C5-C6 165°; C6-C7-N8-N9 171°; C7-N8-N9-H39 32°; C11-N12-C13-O14 60°; N12-C13-O14-H46 63° | 0.118 |
| 5 | C1-C2-C5-C6 165°; C6-C7-N8-N9 66°; C7-N8-N9-H39 31°; C11-N12-C13-O14 -167°; N12-C13-O14-H46 49° | 0.168 |

## CC(C)(C)[C@H]1C[C@H](NO)[C@H]2C[C@@H](C[C@@H](O)c3nnc[nH]3)C[C@H]2O1

| conformer | shape | ΔE (eV) |
| --- | --- | --- |
| 1 | C1-C2-C5-C6 58°; C6-C7-N8-O9 54°; C7-N8-O9-H38 123°; C11-C12-C13-C14 -60°; C12-C13-C14-O15 -178°; C2 on C5 equatorial; N8 on C7 axial; C11 on C10 axial; C21 on C22 equatorial | 0.000 |
| 2 | C1-C2-C5-C6 60°; C6-C7-N8-O9 73°; C7-N8-O9-H38 -127°; C11-C12-C13-C14 -175°; C12-C13-C14-O15 66°; C2 on C5 equatorial; N8 on C7 axial; C11 on C10 axial; C21 on C22 equatorial | 0.013 |
| 3 | C1-C2-C5-C6 177°; C6-C7-N8-O9 165°; C7-N8-O9-H38 129°; C11-C12-C13-C14 -66°; C12-C13-C14-O15 74°; C2 on C5 equatorial; N8 on C7 axial; C11 on C10 axial; C21 on C22 equatorial | 0.017 |
| 4 | C1-C2-C5-C6 -66°; C6-C7-N8-O9 166°; C7-N8-O9-H38 128°; C11-C12-C13-C14 55°; C12-C13-C14-O15 152°; C2 on C5 equatorial; N8 on C7 axial; C11 on C10 axial; C21 on C22 equatorial | 0.021 |
| 5 | C1-C2-C5-C6 60°; C6-C7-N8-O9 53°; C7-N8-O9-H38 124°; C11-C12-C13-C14 -175°; C12-C13-C14-O15 62°; C2 on C5 equatorial; N8 on C7 axial; C11 on C10 axial; C21 on C22 equatorial | 0.050 |

## CC(C)(C)[C@H]1C[C@H](NO)[C@@H]2C[C@H](C[C@H](O)c3nnc[nH]3)C[C@H]2O1

| conformer | shape | ΔE (eV) |
| --- | --- | --- |
| 1 | C1-C2-C5-C6 -63°; C6-C7-N8-O9 57°; C7-N8-O9-H38 123°; C11-C12-C13-C14 60°; C12-C13-C14-O15 -176°; C2 on C5 equatorial; N8 on C7 axial; C11 on C10 equatorial; C21 on C22 equatorial | 0.000 |
| 2 | C1-C2-C5-C6 60°; C6-C7-N8-O9 71°; C7-N8-O9-H38 -125°; C11-C12-C13-C14 67°; C12-C13-C14-O15 56°; C2 on C5 equatorial; N8 on C7 axial; C11 on C10 equatorial; C21 on C22 equatorial; hydrogen bond O15-H···N17 2.08 Å | 0.007 |
| 3 | C1-C2-C5-C6 -63°; C6-C7-N8-O9 57°; C7-N8-O9-H38 125°; C11-C12-C13-C14 170°; C12-C13-C14-O15 -66°; C2 on C5 equatorial; N8 on C7 axial; C11 on C10 equatorial; C21 on C22 equatorial | 0.024 |
| 4 | C1-C2-C5-C6 -64°; C6-C7-N8-O9 73°; C7-N8-O9-H38 -130°; C11-C12-C13-C14 -77°; C12-C13-C14-O15 -161°; C2 on C5 equatorial; N8 on C7 axial; C11 on C10 equatorial; C21 on C22 equatorial | 0.029 |
| 5 | C1-C2-C5-C6 178°; C6-C7-N8-O9 72°; C7-N8-O9-H38 -126°; C11-C12-C13-C14 70°; C12-C13-C14-O15 -66°; C2 on C5 equatorial; N8 on C7 axial; C11 on C10 equatorial; C21 on C22 equatorial | 0.035 |

## CC(C)(C)[C@H]1C[C@H](Nc2cn[nH]n2)C[C@@H](NNC(N)=O)S1

| conformer | shape | ΔE (eV) |
| --- | --- | --- |
| 1 | C1-C2-C5-C6 64°; C6-C7-N8-C9 77°; C7-N8-C9-C10 169°; C14-C15-N16-N17 -171°; C15-N16-N17-C18 142°; C2 on C5 equatorial; N8 on C7 axial; N16 on C15 equatorial | 0.000 |
| 2 | C1-C2-C5-C6 -58°; C6-C7-N8-C9 154°; C7-N8-C9-C10 -168°; C14-C15-N16-N17 -174°; C15-N16-N17-C18 -106°; C2 on C5 equatorial; N8 on C7 axial; N16 on C15 equatorial | 0.074 |
| 3 | C1-C2-C5-C6 -62°; C6-C7-N8-C9 79°; C7-N8-C9-C10 168°; C14-C15-N16-N17 -172°; C15-N16-N17-C18 83°; C2 on C5 equatorial; N8 on C7 axial; N16 on C15 equatorial | 0.091 |
| 4 | C1-C2-C5-C6 179°; C6-C7-N8-C9 58°; C7-N8-C9-C10 35°; C14-C15-N16-N17 -69°; C15-N16-N17-C18 -89°; C2 on C5 equatorial; N8 on C7 axial; N16 on C15 equatorial | 0.100 |
| 5 | C1-C2-C5-C6 179°; C6-C7-N8-C9 83°; C7-N8-C9-C10 -17°; C14-C15-N16-N17 -172°; C15-N16-N17-C18 83°; C2 on C5 equatorial; N8 on C7 axial; N16 on C15 equatorial | 0.145 |

## CC(C)(C)[C@H]1C[C@@H](Nc2cn[nH]n2)C[C@H](NNC(N)=O)S1

| conformer | shape | ΔE (eV) |
| --- | --- | --- |
| 1 | C1-C2-C5-C6 65°; C6-C7-N8-C9 -82°; C7-N8-C9-C10 -168°; C14-C15-N16-N17 74°; C15-N16-N17-C18 -102°; C2 on C5 equatorial; N8 on C7 equatorial; N16 on C15 axial | 0.000 |
| 2 | C1-C2-C5-C6 61°; C6-C7-N8-C9 -63°; C7-N8-C9-C10 -42°; C14-C15-N16-N17 178°; C15-N16-N17-C18 -93°; C2 on C5 equatorial; N8 on C7 equatorial; N16 on C15 axial | 0.008 |
| 3 | C1-C2-C5-C6 60°; C6-C7-N8-C9 -169°; C7-N8-C9-C10 38°; C14-C15-N16-N17 69°; C15-N16-N17-C18 89°; C2 on C5 equatorial; N8 on C7 equatorial; N16 on C15 axial | 0.043 |
| 4 | C1-C2-C5-C6 -180°; C6-C7-N8-C9 -68°; C7-N8-C9-C10 163°; C14-C15-N16-N17 167°; C15-N16-N17-C18 -66°; C2 on C5 equatorial; N8 on C7 equatorial; N16 on C15 axial | 0.058 |
| 5 | C1-C2-C5-C6 63°; C6-C7-N8-C9 -68°; C7-N8-C9-C10 162°; C14-C15-N16-N17 62°; C15-N16-N17-C18 59°; C2 on C5 equatorial; N8 on C7 equatorial; N16 on C15 axial | 0.089 |